Computed geometry of C=C(C)C(=O)C(=O)c1ccc(C(F)(F)F)cc1, C12H9F3O2 (isolated molecules, Å, at the energy minimum)

26
C=C(C)C(=O)C(=O)c1ccc(C(F)(F)F)cc1
C 0.2759 2.9405 1.9492
C -0.9767 2.5689 1.6559
C -2.1664 2.9041 2.4993
C -1.2499 1.7412 0.4610
O -2.3590 1.3110 0.2070
C -0.1236 1.4342 -0.5274
O 0.4244 2.3568 -1.0934
C 0.2164 0.0121 -0.8049
C -0.4177 -1.0449 -0.1523
C -0.0382 -2.3535 -0.4227
C 0.9709 -2.5997 -1.3455
C 1.4106 -4.0128 -1.6021
F 1.9068 -4.1653 -2.8327
F 0.4039 -4.8804 -1.4640
F 2.3698 -4.3873 -0.7439
C 1.6089 -1.5498 -2.0016
C 1.2300 -0.2459 -1.7298
H 1.1096 2.6969 1.3079
H 0.4853 3.5136 2.8414
H -2.8778 3.5027 1.9320
H -2.6907 1.9997 2.8039
H -1.8621 3.4569 3.3844
H -1.2160 -0.8542 0.5489
H -0.5310 -3.1771 0.0724
H 2.3891 -1.7555 -2.7192
H 1.7073 0.5878 -2.2238

Rotational constants (GHz): 1.228, 0.194, 0.184